Enthalpies of isomers of C5H9NO3S (calculated, gas phase, 298.15 K, machine-learned potential, ±0.2 kcal/mol)

| isomer | relative enthalpy (kcal/mol) |
| --- | --- |
| COC(=O)[C@H]1N[C@@H]1[S@](C)=O | 0.0 |
| COC(=O)[C@H]1N[C@@H]1[S@@](C)=O | 0.3 |
| COC(=O)[C@H]1N[C@H]1[S@](C)=O | 2.5 |
| COC(=O)[C@H]1N[C@H]1[S@@](C)=O | 2.9 |